Computed bonds broken and formed (isolated molecules, 298.15 K, bond dissociation enthalpies in kcal/mol, ±0.4 kcal/mol)

CNCS + methane, C -> CCNC + hydrogen sulfide, S: ΔH 0.6 kcal/mol
  broken: C-S in CNCS 68.9, C-H in methane, C 104.7
  formed: C-C in CCNC 82.1, S-H in hydrogen sulfide, S 90.9